Conformers (calculated, gas phase, atoms numbered as in the SMILES, hydrogens last, ±0.4 kJ/mol)

**CS[C@H]1CCN(C(N)=O)C(=O)C1**

conformer: shape | energy above the lowest (kJ/mol)
1: C1-S2-C3-C4 71°; C5-N6-C7-N8 178°; N6-C7-N8-H21 7°; hydrogen bond N8-H···O11 1.82 Å | 0.00
2: C1-S2-C3-C4 177°; C5-N6-C7-N8 178°; N6-C7-N8-H21 176°; hydrogen bond N8-H···O11 1.82 Å | 0.22
3: C1-S2-C3-C4 59°; C5-N6-C7-N8 -179°; N6-C7-N8-H21 -8°; hydrogen bond N8-H···O11 1.81 Å | 1.16
4: C1-S2-C3-C4 -57°; C5-N6-C7-N8 177°; N6-C7-N8-H21 9°; hydrogen bond N8-H···O11 1.81 Å | 2.78
5: C1-S2-C3-C4 -71°; C5-N6-C7-N8 178°; N6-C7-N8-H21 0°; hydrogen bond N8-H···O11 1.84 Å | 3.99

**C#C/C=C(/c1ccco1)C1CC1**

1: C3-C4-C5-C6 -180°; C3-C4-C10-C11 -47° | 0.00
2: C3-C4-C5-C6 19°; C3-C4-C10-C11 -49° | 10.34

**O[C@H]1SCC[C@H]1CCCc1ncnc2ccccc12**

1: H20-O1-C2-S3 -63°; C5-C6-C7-C8 -160°; C6-C7-C8-C9 -163°; C7-C8-C9-C10 70°; C8-C9-C10-N11 4°; hydrogen bond O1-H···N11 1.92 Å | 0.00
2: H20-O1-C2-S3 28°; C5-C6-C7-C8 176°; C6-C7-C8-C9 58°; C7-C8-C9-C10 57°; C8-C9-C10-N11 -100° | 4.37
3: H20-O1-C2-S3 33°; C5-C6-C7-C8 179°; C6-C7-C8-C9 176°; C7-C8-C9-C10 -67°; C8-C9-C10-N11 -77° | 7.12
4: H20-O1-C2-S3 39°; C5-C6-C7-C8 -180°; C6-C7-C8-C9 179°; C7-C8-C9-C10 -178°; C8-C9-C10-N11 -97° | 7.52
5: H20-O1-C2-S3 35°; C5-C6-C7-C8 -65°; C6-C7-C8-C9 -175°; C7-C8-C9-C10 -180°; C8-C9-C10-N11 -96° | 8.57

**O[C@H]1SCC[C@@H]1CCCc1ncnc2ccccc12**

1: H20-O1-C2-S3 -34°; C5-C6-C7-C8 180°; C6-C7-C8-C9 -62°; C7-C8-C9-C10 -169°; C8-C9-C10-N11 98° | 0.00
2: H20-O1-C2-S3 40°; C5-C6-C7-C8 171°; C6-C7-C8-C9 180°; C7-C8-C9-C10 -180°; C8-C9-C10-N11 -98° | 1.24
3: H20-O1-C2-S3 33°; C5-C6-C7-C8 65°; C6-C7-C8-C9 175°; C7-C8-C9-C10 178°; C8-C9-C10-N11 -96° | 1.70
4: H20-O1-C2-S3 39°; C5-C6-C7-C8 172°; C6-C7-C8-C9 -176°; C7-C8-C9-C10 -180°; C8-C9-C10-N11 98° | 2.47
5: H20-O1-C2-S3 45°; C5-C6-C7-C8 143°; C6-C7-C8-C9 68°; C7-C8-C9-C10 68°; C8-C9-C10-N11 -101° | 4.47

**OC[C@H](S)COC(F)(F)F**

1: H11-O1-C2-C3 57°; O1-C2-C3-S4 -59°; C2-C3-S4-H15 -70°; C2-C3-C5-O6 61°; C3-C5-O6-C7 177° | 0.00
2: H11-O1-C2-C3 178°; O1-C2-C3-S4 63°; C2-C3-S4-H15 -50°; C2-C3-C5-O6 -61°; C3-C5-O6-C7 176° | 0.41
3: H11-O1-C2-C3 -77°; O1-C2-C3-S4 59°; C2-C3-S4-H15 -72°; C2-C3-C5-O6 -60°; C3-C5-O6-C7 -101° | 2.13
4: H11-O1-C2-C3 -58°; O1-C2-C3-S4 68°; C2-C3-S4-H15 -161°; C2-C3-C5-O6 -175°; C3-C5-O6-C7 -176° | 4.08
5: H11-O1-C2-C3 60°; O1-C2-C3-S4 54°; C2-C3-S4-H15 -45°; C2-C3-C5-O6 58°; C3-C5-O6-C7 172°; hydrogen bond O1-H···O6 2.12 Å | 5.31

**N/C(=N/O)c1cn[nH]c1OCc1cncc2ccccc12**

1: H22-N1-C2-N3 12°; C2-N3-O4-H24 -169°; N1-C2-C5-C6 -59°; N8-C9-O10-C11 175°; C9-O10-C11-C12 -68° | 0.00
2: H22-N1-C2-N3 -9°; C2-N3-O4-H24 171°; N1-C2-C5-C6 42°; N8-C9-O10-C11 -147°; C9-O10-C11-C12 153° | 1.79
3: H22-N1-C2-N3 17°; C2-N3-O4-H24 -179°; N1-C2-C5-C6 -147°; N8-C9-O10-C11 -62°; C9-O10-C11-C12 -141° | 5.85
4: H22-N1-C2-N3 -139°; C2-N3-O4-H24 178°; N1-C2-C5-C6 -163°; N8-C9-O10-C11 -111°; C9-O10-C11-C12 177° | 5.99
5: H22-N1-C2-N3 16°; C2-N3-O4-H24 178°; N1-C2-C5-C6 -163°; N8-C9-O10-C11 -31°; C9-O10-C11-C12 78° | 6.95